Computed bonds broken and formed (gas phase, 298.15 K, bond dissociation enthalpies in kJ/mol, machine-learned potential, ±2 kJ/mol)

CC(C)c1nc(S)co1 + Cl (hydrogen chloride) -> CC(CCl)c1nc(S)co1 + [H][H] (hydrogen): ΔH 68 kJ/mol
  broken: C-H in CC(C)c1nc(S)co1 429, Cl-H in Cl (hydrogen chloride) 431
  formed: C-Cl in CC(CCl)c1nc(S)co1 357, H-H in [H][H] (hydrogen) 435